Dissociation curves, calculated (gas phase, molecules kept rigid in the shapes that they have in contact, zero with the same shapes far apart, from a machine-learned potential, ±0.1 kcal/mol)

CC[C@@H]([SiH3])C#N and CO, Si···O

distance (Å): interaction energy (kcal/mol)
2.70: -4.5
2.90: -6.0
3.10: -6.4
3.30: -6.1
3.50: -5.6
3.80: -4.6
4.10: -3.6
4.60: -2.3
5.10: -1.4
6.10: -0.4
7.10: -0.1
9.10: 0.0

C/C(O)=C/F and CC(=O)O, H···O

1.44: -1.7
1.64: -8.7
1.84: -10.1
2.04: -9.4
2.24: -8.0
2.54: -5.8
2.84: -4.1
3.34: -2.3
3.84: -1.4
4.84: -0.5
5.84: -0.2
7.84: -0.1

O=C[O-] and CSSC, O···H

1.70: -11.1
1.90: -14.5
2.10: -15.3
2.30: -14.8
2.50: -13.8
2.80: -12.0
3.10: -10.2
3.60: -7.8
4.10: -6.0
5.10: -3.8
6.10: -2.6
8.10: -1.5

CSSCCO and c1cnc[nH]1, O···H

1.59: -3.8
1.79: -7.9
1.99: -8.9
2.19: -8.4
2.39: -7.4
2.69: -5.7
2.99: -4.3
3.49: -2.7
3.99: -1.7
4.99: -0.7
5.99: -0.4
7.99: -0.1

O[C@@H](Cl)[C@@H]1CO1 and C=O, H···O

1.42: -2.3
1.62: -7.7
1.82: -8.8
2.02: -8.2
2.22: -7.1
2.52: -5.2
2.82: -3.8
3.32: -2.2
3.82: -1.3
4.82: -0.5
5.82: -0.3
7.82: -0.1

O=C(Cl)[C@@H]1CO1 and Cl, O···Cl

2.73: -1.1
2.93: -4.6
3.13: -5.4
3.33: -5.0
3.53: -4.2
3.83: -3.0
4.13: -2.0
4.63: -1.0
5.13: -0.5
6.13: -0.1
7.13: 0.0
9.13: 0.0